Proton affinity by substituent (calculated, isolated molecules, 298.15 K, from a machine-learned potential, ±2 kJ/mol)

substituent: molecule, product, proton affinity (kJ/mol)
cyano: CCc1cnc(C#N)nc1, CCc1cnc(C#N)[nH+]c1, 852.9
nitro: CCc1cnc([N+](=O)[O-])nc1, CCc1cnc([N+](=O)[O-])[nH+]c1, 860.1
fluoro: CCc1cnc(F)nc1, CCc1cnc(F)[nH+]c1, 869.2
trifluoromethyl: CCc1cnc(C(F)(F)F)nc1, CCc1cnc(C(F)(F)F)[nH+]c1, 872.0
chloro: CCc1cnc(Cl)nc1, CCc1cnc(Cl)[nH+]c1, 887.7
bromo: CCc1cnc(Br)nc1, CCc1cnc(Br)[nH+]c1, 891.8
methylsulfonyl: CCc1cnc(S(C)(=O)=O)nc1, CCc1cnc(S(C)(=O)=O)[nH+]c1, 896.6
carboxy: CCc1cnc(C(=O)O)nc1, CCc1cnc(C(=O)O)[nH+]c1, 905.7
H: CCc1cncnc1, CCc1cnc[nH+]c1, 906.8
formyl: CCc1cnc(C=O)nc1, CCc1cnc(C=O)[nH+]c1, 908.5
mercapto: CCc1cnc(S)nc1, CCc1cnc(S)[nH+]c1, 909.4
ethynyl: C#Cc1ncc(CC)cn1, C#Cc1ncc(CC)c[nH+]1, 912.8
hydroxy: CCc1cnc(O)nc1, CCc1cnc(O)[nH+]c1, 915.5
acetoxy: CCc1cnc(OC(C)=O)nc1, CCc1cnc(OC(C)=O)[nH+]c1, 927.2
methyl: CCc1cnc(C)nc1, CCc1cnc(C)[nH+]c1, 928.1
vinyl: C=Cc1ncc(CC)cn1, C=Cc1ncc(CC)c[nH+]1, 929.5
methylthio: CCc1cnc(SC)nc1, CCc1cnc(SC)[nH+]c1, 929.8
methoxycarbonyl: CCc1cnc(C(=O)OC)nc1, CCc1cnc(C(=O)OC)[nH+]c1, 931.2
acetyl: CCc1cnc(C(C)=O)nc1, CCc1cnc(C(C)=O)[nH+]c1, 931.8
amino: CCc1cnc(N)nc1, CCc1cnc(N)[nH+]c1, 932.9
ethyl: CCc1cnc(CC)nc1, CCc1cnc(CC)[nH+]c1, 933.2
methoxy: CCc1cnc(OC)nc1, CCc1cnc(OC)[nH+]c1, 935.5
phenyl: CCc1cnc(-c2ccccc2)nc1, CCc1cnc(-c2ccccc2)[nH+]c1, 936.1
hydroxymethyl: CCc1cnc(CO)nc1, CCc1cnc(CO)[nH+]c1, 937.1
carbamoyl: CCc1cnc(C(N)=O)nc1, CCc1cnc(C(N)=O)[nH+]c1, 937.9
tert-butyl: CCc1cnc(C(C)(C)C)nc1, CCc1cnc(C(C)(C)C)[nH+]c1, 938.9
isopropyl: CCc1cnc(C(C)C)nc1, CCc1cnc(C(C)C)[nH+]c1, 939.5
cyclopropyl: CCc1cnc(C2CC2)nc1, CCc1cnc(C2CC2)[nH+]c1, 942.3
benzyl: CCc1cnc(Cc2ccccc2)nc1, CCc1cnc(Cc2ccccc2)[nH+]c1, 952.6
dimethylamino: CCc1cnc(N(C)C)nc1, CCc1cnc(N(C)C)[nH+]c1, 961.1
aminomethyl: CCc1cnc(CN)nc1, CCc1cnc(CN)[nH+]c1, 963.2
acetamido: CCc1cnc(NC(C)=O)nc1, CCc1cnc(NC(C)=O)[nH+]c1, 963.4